A relaxed molecule: calculated positions (Å); atoms in the order of the SMILES, hydrogens last

atom x y z
C1 2.867 -1.052 0.256
C2 1.965 -1.169 -0.723
C3 2.360 -1.546 -2.122
C4 0.516 -1.022 -0.488
C5 -0.141 -0.044 0.163
C6 0.547 1.175 0.684
C7 0.329 2.530 0.042
C8 1.661 1.852 -0.059
C9 -1.635 -0.171 0.479
C10 -1.810 -0.117 2.003
C11 -2.232 -1.486 -0.015
C12 -2.447 0.973 -0.141
H13 3.920 -1.207 0.064
H14 2.569 -0.801 1.265
H15 1.820 -2.437 -2.448
H16 2.105 -0.748 -2.823
H17 3.428 -1.744 -2.193
H18 -0.066 -1.837 -0.902
H19 0.638 1.217 1.762
H20 0.222 3.387 0.689
H21 -0.265 2.560 -0.859
H22 2.487 2.239 0.519
H23 1.934 1.447 -1.020
H24 -1.483 0.839 2.409
H25 -1.241 -0.912 2.488
H26 -2.863 -0.245 2.258
H27 -1.729 -2.348 0.422
H28 -2.182 -1.568 -1.101
H29 -3.283 -1.529 0.273
H30 -3.507 0.818 0.070
H31 -2.162 1.938 0.269
H32 -2.319 1.003 -1.223

Bonds of each atom but hydrogen, with their lengths:
C1: C2 1.336, H13 1.082, H14 1.082
C2: C1 1.336, C3 1.502, C4 1.475
C3: C2 1.502, H15 1.092, H16 1.092, H17 1.089
C4: C2 1.475, C5 1.346, H18 1.084
C5: C4 1.346, C6 1.494, C9 1.532
C6: C5 1.494, C7 1.515, C8 1.500, H19 1.083
C7: C6 1.515, C8 1.498, H20 1.079, H21 1.080
C8: C6 1.500, C7 1.498, H22 1.080, H23 1.078
C9: C5 1.532, C10 1.535, C11 1.526, C12 1.534
C10: C9 1.535, H24 1.089, H25 1.091, H26 1.091
C11: C9 1.526, H27 1.090, H28 1.090, H29 1.091
C12: C9 1.534, H30 1.092, H31 1.087, H32 1.090

Double bonds: C1=C2, C4=C5

SMILES: C=C(C)/C=C(\C1CC1)C(C)(C)C